Conformers, computed (isolated molecules, atoms numbered as in the SMILES, hydrogens last, from a machine-learned potential, ±0.4 kJ/mol)

CSCCCC(=O)O

| conformer | shape | energy above the lowest (kJ/mol) |
| --- | --- | --- |
| 1 | C1-S2-C3-C4 68°; S2-C3-C4-C5 57°; C3-C4-C5-C6 -85°; C4-C5-C6-O7 -34°; C5-C6-O8-H18 178° | 0.0 |
| 2 | C1-S2-C3-C4 -68°; S2-C3-C4-C5 -60°; C3-C4-C5-C6 -69°; C4-C5-C6-O7 -7°; C5-C6-O8-H18 179° | 0.9 |
| 3 | C1-S2-C3-C4 70°; S2-C3-C4-C5 64°; C3-C4-C5-C6 -174°; C4-C5-C6-O7 10°; C5-C6-O8-H18 -179° | 2.6 |
| 4 | C1-S2-C3-C4 178°; S2-C3-C4-C5 -63°; C3-C4-C5-C6 -68°; C4-C5-C6-O7 -7°; C5-C6-O8-H18 179° | 3.2 |
| 5 | C1-S2-C3-C4 179°; S2-C3-C4-C5 64°; C3-C4-C5-C6 175°; C4-C5-C6-O7 0°; C5-C6-O8-H18 -180° | 5.6 |

COC(=O)Cc1cccc(C(N)=O)c1

| conformer | shape | energy above the lowest (kJ/mol) |
| --- | --- | --- |
| 1 | C1-O2-C3-O4 1°; O2-C3-C5-C6 103°; C3-C5-C6-C7 -111°; C9-C10-C11-N12 161°; C10-C11-N12-H23 -172° | 0.0 |
| 2 | C1-O2-C3-O4 -2°; O2-C3-C5-C6 152°; C3-C5-C6-C7 -122°; C9-C10-C11-N12 159°; C10-C11-N12-H23 -21° | 0.5 |
| 3 | C1-O2-C3-O4 1°; O2-C3-C5-C6 92°; C3-C5-C6-C7 77°; C9-C10-C11-N12 -19°; C10-C11-N12-H23 -172° | 2.2 |
| 4 | C1-O2-C3-O4 2°; O2-C3-C5-C6 91°; C3-C5-C6-C7 73°; C9-C10-C11-N12 17°; C10-C11-N12-H23 21° | 2.4 |
| 5 | C1-O2-C3-O4 -2°; O2-C3-C5-C6 -80°; C3-C5-C6-C7 -83°; C9-C10-C11-N12 160°; C10-C11-N12-H23 -171° | 2.5 |

CO/C(CC(C)C)=N\Cc1ccc(C#N)cc1

| conformer | shape | energy above the lowest (kJ/mol) |
| --- | --- | --- |
| 1 | C1-O2-C3-C4 1°; O2-C3-C4-C5 -173°; C3-C4-C5-C6 71°; C3-N8-C9-C10 178°; N8-C9-C10-C11 -9° | 0.0 |
| 2 | C1-O2-C3-C4 26°; O2-C3-C4-C5 72°; C3-C4-C5-C6 60°; C3-N8-C9-C10 -86°; N8-C9-C10-C11 109° | 1.5 |
| 3 | C1-O2-C3-C4 -1°; O2-C3-C4-C5 -169°; C3-C4-C5-C6 70°; C3-N8-C9-C10 84°; N8-C9-C10-C11 66° | 2.5 |
| 4 | C1-O2-C3-C4 -2°; O2-C3-C4-C5 172°; C3-C4-C5-C6 -71°; C3-N8-C9-C10 81°; N8-C9-C10-C11 65° | 3.4 |

COC(=O)[C@@H]1C[C@@H]1C(C)=O

| conformer | shape | energy above the lowest (kJ/mol) |
| --- | --- | --- |
| 1 | C1-O2-C3-O4 1°; O2-C3-C5-C6 -155°; C6-C7-C8-C9 23° | 0.0 |
| 2 | C1-O2-C3-O4 3°; O2-C3-C5-C6 143°; C6-C7-C8-C9 152° | 1.3 |
| 3 | C1-O2-C3-O4 0°; O2-C3-C5-C6 -142°; C6-C7-C8-C9 -151° | 2.4 |
| 4 | C1-O2-C3-O4 -3°; O2-C3-C5-C6 31°; C6-C7-C8-C9 31° | 7.7 |

COCCc1cccc(C=O)c1

| conformer | shape | energy above the lowest (kJ/mol) |
| --- | --- | --- |
| 1 | C1-O2-C3-C4 -177°; O2-C3-C4-C5 66°; C3-C4-C5-C6 -84°; C8-C9-C10-O11 180° | 0.0 |
| 2 | C1-O2-C3-C4 176°; O2-C3-C4-C5 -68°; C3-C4-C5-C6 78°; C8-C9-C10-O11 180° | 0.1 |
| 3 | C1-O2-C3-C4 -178°; O2-C3-C4-C5 67°; C3-C4-C5-C6 100°; C8-C9-C10-O11 0° | 0.5 |
| 4 | C1-O2-C3-C4 -179°; O2-C3-C4-C5 -179°; C3-C4-C5-C6 94°; C8-C9-C10-O11 -179° | 1.2 |
| 5 | C1-O2-C3-C4 177°; O2-C3-C4-C5 -65°; C3-C4-C5-C6 -93°; C8-C9-C10-O11 -179° | 2.3 |

CCc1nc(C(F)(F)F)c2ccc(SC)c(N)c2n1

| conformer | shape | energy above the lowest (kJ/mol) |
| --- | --- | --- |
| 1 | C1-C2-C3-N4 -69°; N4-C5-C6-F7 -120°; C12-C13-S14-C15 109°; C13-C16-N17-H30 -27° | 0.0 |
| 2 | C1-C2-C3-N4 70°; N4-C5-C6-F7 122°; C12-C13-S14-C15 108°; C13-C16-N17-H30 -26° | 0.0 |